Conformers of S\C=C/C=C/C=C\S, computed (isolated molecules, atoms numbered as in the SMILES, hydrogens last, ±0.4 kJ/mol)

conformer: shape | relative energy (kJ/mol)
1: H9-S1-C2-C3 -176°; C2-C3-C4-C5 -178°; C4-C5-C6-C7 -178°; C6-C7-S8-H16 2° | 0.00
2: H9-S1-C2-C3 1°; C2-C3-C4-C5 180°; C4-C5-C6-C7 180°; C6-C7-S8-H16 -1° | 2.32
3: H9-S1-C2-C3 -179°; C2-C3-C4-C5 180°; C4-C5-C6-C7 -8°; C6-C7-S8-H16 -176° | 7.81
4: H9-S1-C2-C3 -174°; C2-C3-C4-C5 -179°; C4-C5-C6-C7 36°; C6-C7-S8-H16 10° | 10.95
5: H9-S1-C2-C3 2°; C2-C3-C4-C5 -180°; C4-C5-C6-C7 37°; C6-C7-S8-H16 12° | 12.75